Conformers (computed, isolated molecules, atoms numbered as in the SMILES, hydrogens last, ±0.004 eV)

**O=C(O)c1ccc([C@H]2CO2)s1**

{"conformer": "1", "shape": "O1-C2-O3-H12 0°; O1-C2-C4-C5 179°; C6-C7-C8-C9 129°", "delta_e_ev": 0.000}
{"conformer": "2", "shape": "O1-C2-O3-H12 0°; O1-C2-C4-C5 -180°; C6-C7-C8-C9 -58°", "delta_e_ev": 0.013}
{"conformer": "3", "shape": "O1-C2-O3-H12 0°; O1-C2-C4-C5 0°; C6-C7-C8-C9 -55°", "delta_e_ev": 0.017}
{"conformer": "4", "shape": "O1-C2-O3-H12 0°; O1-C2-C4-C5 1°; C6-C7-C8-C9 70°", "delta_e_ev": 0.085}
{"conformer": "5", "shape": "O1-C2-O3-H12 178°; O1-C2-C4-C5 178°; C6-C7-C8-C9 -56°", "delta_e_ev": 0.249}

**CC(=O)Nc1cccc2cc(OC(=O)c3ccccc3Cl)ccc12**

{"conformer": "1", "shape": "C1-C2-N4-C5 179°; C2-N4-C5-C6 16°; C10-C11-O12-C13 123°; C11-O12-C13-O14 -6°; O12-C13-C15-C16 136°", "delta_e_ev": 0.000}
{"conformer": "2", "shape": "C1-C2-N4-C5 179°; C2-N4-C5-C6 17°; C10-C11-O12-C13 120°; C11-O12-C13-O14 0°; O12-C13-C15-C16 27°", "delta_e_ev": 0.007}
{"conformer": "3", "shape": "C1-C2-N4-C5 -2°; C2-N4-C5-C6 -60°; C10-C11-O12-C13 -121°; C11-O12-C13-O14 3°; O12-C13-C15-C16 30°", "delta_e_ev": 0.051}
{"conformer": "4", "shape": "C1-C2-N4-C5 1°; C2-N4-C5-C6 59°; C10-C11-O12-C13 -123°; C11-O12-C13-O14 8°; O12-C13-C15-C16 -138°", "delta_e_ev": 0.051}
{"conformer": "5", "shape": "C1-C2-N4-C5 -170°; C2-N4-C5-C6 115°; C10-C11-O12-C13 -45°; C11-O12-C13-O14 -2°; O12-C13-C15-C16 -29°", "delta_e_ev": 0.082}

**O=C(N[C@H]1CCCN1)[C@H]1CCNCO1**

{"conformer": "1", "shape": "O1-C2-N3-C4 -5°; C2-N3-C4-C5 80°; O1-C2-C9-C10 28°; C2 on C9 axial", "delta_e_ev": 0.000}
{"conformer": "2", "shape": "O1-C2-N3-C4 3°; C2-N3-C4-C5 -172°; O1-C2-C9-C10 50°", "delta_e_ev": 0.147}
{"conformer": "3", "shape": "O1-C2-N3-C4 1°; C2-N3-C4-C5 -59°; O1-C2-C9-C10 61°; C2 on C9 equatorial", "delta_e_ev": 0.161}
{"conformer": "4", "shape": "O1-C2-N3-C4 171°; C2-N3-C4-C5 103°; O1-C2-C9-C10 8°; C2 on C9 axial", "delta_e_ev": 0.204}
{"conformer": "5", "shape": "O1-C2-N3-C4 -6°; C2-N3-C4-C5 62°; O1-C2-C9-C10 57°; C2 on C9 equatorial", "delta_e_ev": 0.231}

**CC(C)(C)[C@H]1C[C@H]1/C=C/N**

{"conformer": "1", "shape": "C1-C2-C5-C6 -25°; C6-C7-C8-C9 -30°; C8-C9-N10-H26 149°", "delta_e_ev": 0.000}
{"conformer": "2", "shape": "C1-C2-C5-C6 94°; C6-C7-C8-C9 -34°; C8-C9-N10-H26 -17°", "delta_e_ev": 0.008}
{"conformer": "3", "shape": "C1-C2-C5-C6 94°; C6-C7-C8-C9 -167°; C8-C9-N10-H26 -146°", "delta_e_ev": 0.017}
{"conformer": "4", "shape": "C1-C2-C5-C6 93°; C6-C7-C8-C9 -163°; C8-C9-N10-H26 18°", "delta_e_ev": 0.022}

**CC(C)(C)[C@H]1C[C@H]1/C=C\N**

{"conformer": "1", "shape": "C1-C2-C5-C6 96°; C6-C7-C8-C9 173°; C8-C9-N10-H26 -26°", "delta_e_ev": 0.000}
{"conformer": "2", "shape": "C1-C2-C5-C6 94°; C6-C7-C8-C9 172°; C8-C9-N10-H26 17°", "delta_e_ev": 0.009}
{"conformer": "3", "shape": "C1-C2-C5-C6 -149°; C6-C7-C8-C9 -60°; C8-C9-N10-H26 19°", "delta_e_ev": 0.025}

**CC(C)(C)[C@H]1C[C@@H]1/C=C/N**

{"conformer": "1", "shape": "C1-C2-C5-C6 -38°; C6-C7-C8-C9 -100°; C8-C9-N10-H26 18°", "delta_e_ev": 0.000}
{"conformer": "2", "shape": "C1-C2-C5-C6 -42°; C6-C7-C8-C9 24°; C8-C9-N10-H26 -19°", "delta_e_ev": 0.002}
{"conformer": "3", "shape": "C1-C2-C5-C6 -151°; C6-C7-C8-C9 31°; C8-C9-N10-H26 18°", "delta_e_ev": 0.003}